## Electron affinities of radicals, computed (isolated molecules, 298.15 K, ±0.5 kcal/mol)

radical: anion; electron affinity (kcal/mol)
[CH2]C(=O)OC=CC(O)Br: [CH2-]C(=O)OC=CC(O)Br; 64.6